## Dissociation curves of OCCCCl and COC=O (methyl formate), H···O, computed (isolated molecules, molecules kept rigid in the shapes that they have in contact, zero with the same shapes far apart, ±0.4 kJ/mol)

distance (Å),interaction energy (kJ/mol)
1.50,-7
1.70,-23
1.90,-26
2.10,-24
2.30,-21
2.60,-16
2.90,-12
3.40,-8
3.90,-5
4.90,-2
5.90,-1
7.90,-1